## Calculated conformers (gas phase, atoms numbered as in the SMILES, hydrogens last, machine-learned potential, ±0.1 kcal/mol)

### Cc1ccc(/N=N/[C@@H]2C[C@H](CCO)C2)cn1

| conformer | shape | relative energy (kcal/mol) |
| --- | --- | --- |
| 1 | C4-C5-N6-N7 3°; N6-N7-C8-C9 -128°; C9-C10-C11-C12 69°; C10-C11-C12-O13 -179°; C11-C12-O13-H30 -180° | 0.00 |
| 2 | C4-C5-N6-N7 4°; N6-N7-C8-C9 -128°; C9-C10-C11-C12 -170°; C10-C11-C12-O13 -66°; C11-C12-O13-H30 69° | 0.02 |
| 3 | C4-C5-N6-N7 -4°; N6-N7-C8-C9 -132°; C9-C10-C11-C12 69°; C10-C11-C12-O13 178°; C11-C12-O13-H30 63° | 0.17 |
| 4 | C4-C5-N6-N7 2°; N6-N7-C8-C9 -130°; C9-C10-C11-C12 68°; C10-C11-C12-O13 -176°; C11-C12-O13-H30 -61° | 0.26 |
| 5 | C4-C5-N6-N7 1°; N6-N7-C8-C9 -129°; C9-C10-C11-C12 75°; C10-C11-C12-O13 -60°; C11-C12-O13-H30 -63° | 0.39 |

### Cc1ccc(/N=N/[C@@H]2C[C@@H](CCO)C2)cn1

| conformer | shape | relative energy (kcal/mol) |
| --- | --- | --- |
| 1 | C4-C5-N6-N7 5°; N6-N7-C8-C9 -132°; C9-C10-C11-C12 172°; C10-C11-C12-O13 62°; C11-C12-O13-H30 64° | 0.00 |
| 2 | C4-C5-N6-N7 -2°; N6-N7-C8-C9 -129°; C9-C10-C11-C12 -75°; C10-C11-C12-O13 -63°; C11-C12-O13-H30 179° | 0.04 |
| 3 | C4-C5-N6-N7 -4°; N6-N7-C8-C9 -133°; C9-C10-C11-C12 173°; C10-C11-C12-O13 -177°; C11-C12-O13-H30 -60° | 0.25 |
| 4 | C4-C5-N6-N7 -3°; N6-N7-C8-C9 -134°; C9-C10-C11-C12 -69°; C10-C11-C12-O13 -179°; C11-C12-O13-H30 -62° | 0.34 |
| 5 | C4-C5-N6-N7 176°; N6-N7-C8-C9 -127°; C9-C10-C11-C12 -77°; C10-C11-C12-O13 178°; C11-C12-O13-H30 179° | 1.13 |

### C=C[C@H](CC(C)=O)S/C=C/CO

| conformer | shape | relative energy (kcal/mol) |
| --- | --- | --- |
| 1 | C1-C2-C3-C4 -117°; C2-C3-C4-C5 74°; C3-C4-C5-C6 -160°; C2-C3-S8-C9 -61°; C3-S8-C9-C10 175° | 0.00 |
| 2 | C1-C2-C3-C4 -126°; C2-C3-C4-C5 167°; C3-C4-C5-C6 134°; C2-C3-S8-C9 -68°; C3-S8-C9-C10 -151° | 0.10 |
| 3 | C1-C2-C3-C4 8°; C2-C3-C4-C5 173°; C3-C4-C5-C6 124°; C2-C3-S8-C9 66°; C3-S8-C9-C10 145° | 0.12 |
| 4 | C1-C2-C3-C4 12°; C2-C3-C4-C5 70°; C3-C4-C5-C6 -158°; C2-C3-S8-C9 66°; C3-S8-C9-C10 144° | 0.38 |
| 5 | C1-C2-C3-C4 -123°; C2-C3-C4-C5 168°; C3-C4-C5-C6 131°; C2-C3-S8-C9 -70°; C3-S8-C9-C10 167° | 0.55 |

### C=C[C@H](CC(C)=O)S/C=C\CO

| conformer | shape | relative energy (kcal/mol) |
| --- | --- | --- |
| 1 | C1-C2-C3-C4 -119°; C2-C3-C4-C5 74°; C3-C4-C5-C6 -161°; C2-C3-S8-C9 -64°; C3-S8-C9-C10 158° | 0.00 |
| 2 | C1-C2-C3-C4 -110°; C2-C3-C4-C5 74°; C3-C4-C5-C6 -153°; C2-C3-S8-C9 -172°; C3-S8-C9-C10 -151° | 0.97 |
| 3 | C1-C2-C3-C4 -126°; C2-C3-C4-C5 179°; C3-C4-C5-C6 -48°; C2-C3-S8-C9 -66°; C3-S8-C9-C10 157° | 1.14 |
| 4 | C1-C2-C3-C4 -123°; C2-C3-C4-C5 161°; C3-C4-C5-C6 149°; C2-C3-S8-C9 -176°; C3-S8-C9-C10 -128° | 1.21 |